Computed geometry (gas phase, Å, at the energy minimum)

30
C10H16F3N
N -0.9389 1.4467 2.3741
F -2.5039 -1.7216 -1.2246
H -0.7955 -0.9577 1.2653
H -0.6973 1.9278 0.3246
C -0.4897 -0.5484 -0.8332
C 1.6567 -1.0121 -2.1238
C 2.5042 -2.0184 -2.3241
C -0.4331 1.1335 1.0458
C 1.0417 -0.6849 -0.7968
C 1.0801 1.0147 1.0896
H 1.2893 -1.4848 -0.0926
H -2.5681 2.2682 3.3810
H -2.9936 1.0967 2.1468
H 2.7606 -2.7007 -1.5242
H -0.3480 2.1608 2.7799
C -1.0366 -0.1721 0.5453
C 1.6431 0.6240 -0.2685
H -2.1208 -0.0937 0.4968
F -0.9050 -2.0630 -2.6128
H 1.5176 1.9609 1.4173
H 1.4104 -0.3481 -2.9468
C -2.3172 1.9154 2.3834
H 2.9552 -2.1925 -3.2899
H -0.7603 0.2279 -1.5561
F -0.7949 -2.8878 -0.6244
H 1.3431 0.2599 1.8353
C -1.1680 -1.8090 -1.3263
H -2.5032 2.7269 1.6673
H 2.7259 0.5117 -0.2141
H 1.4463 1.4196 -0.9943

Structure: C=C[C@H]1CC[C@H](NC)C[C@@H]1C(F)(F)F

30
C10H16F3N
C -1.3546 0.5249 0.0736
H 1.6859 -0.6933 -0.5991
H 2.1242 -1.0547 3.3604
C -0.2675 -1.6336 -0.4896
H 0.5410 1.5627 -0.0411
H 3.1771 -1.3441 1.9684
C -2.2339 1.6825 -0.3387
N 2.0149 0.3902 1.7838
H -0.8634 -2.1548 0.2654
C -0.4585 0.1154 -2.2783
H -1.9536 -0.4113 -3.6660
H 3.5696 -0.0588 3.0972
F -3.3331 1.2688 -0.9829
C -0.9913 0.0547 -3.4973
H -1.9325 0.0059 0.8441
F -1.6131 2.5578 -1.1360
H 0.5015 0.6015 -2.1491
H -0.0586 -2.3508 -1.2834
C 2.7478 -0.5679 2.5988
H 1.5721 -2.0121 0.5511
H -0.4859 0.4771 -4.3536
C 1.0339 -1.1548 0.1458
H -0.2820 1.7274 1.5037
F -2.6517 2.3709 0.7373
H -2.0737 -0.8852 -1.3731
H 0.1755 -0.6332 2.0319
H 1.8044 1.2044 2.3469
C -1.1078 -0.4824 -1.0634
C 0.7682 -0.1330 1.2445
C -0.0547 1.0257 0.6984

Structure: C=C[C@H]1CC[C@@H](NC)C[C@H]1C(F)(F)F

30
C10H16F3N
C 0.9426 -2.4192 1.9608
C -1.1120 -0.2935 -0.7344
C 0.1410 0.4673 -1.1528
H 1.7089 0.2077 1.9394
H 1.8967 -1.9574 1.7506
C -0.3788 -0.2573 1.7122
H 2.1721 0.7213 -0.4471
H 2.4211 0.9517 -2.6425
C 1.4517 0.9743 -3.1528
F -2.7260 1.3885 2.1507
H -1.9259 -0.0579 -1.4177
C -0.1996 -1.7343 1.9570
C 1.2800 0.1525 -0.1824
C -2.2362 1.2738 0.9064
F -3.2744 1.4041 0.0700
H 0.7399 1.5387 1.3606
F -1.4451 2.3392 0.7080
H 0.6899 -0.8326 -2.6108
N 0.4240 0.1426 -2.5452
H -1.1174 -2.2700 2.1819
H -0.9058 -1.3629 -0.8402
H -0.0628 1.5410 -1.1224
C -1.5401 -0.0570 0.7158
H 0.9475 -3.4757 2.1858
H 1.1039 2.0068 -3.1687
H 1.6036 0.6588 -4.1829
H -2.3251 -0.7771 0.9602
C 0.8933 0.4640 1.2618
H 1.5279 -0.9073 -0.2901
H -0.6949 0.1698 2.6687

Structure: C=C[C@H]1CC[C@@H](NC)C[C@@H]1C(F)(F)F

27
C8H16NOP
H -2.5976 -1.2643 -1.1500
H 4.4677 1.3636 0.1876
N -0.9093 -1.2967 1.3280
C -3.7654 0.9043 0.9123
H 1.6549 -1.1378 1.8197
H 2.7175 -1.5537 -2.0899
O 0.7327 -0.1064 0.2787
C 3.0121 -0.5913 -1.6725
H -1.2848 1.6818 0.9176
P 3.3577 -0.7836 0.1195
H 1.3270 -2.0888 0.3831
C 1.6556 -1.1077 0.7292
H -4.8045 0.6266 0.8016
C -3.1788 -0.3407 -1.1599
H -2.9295 0.1851 -2.0831
H 3.9238 -0.2731 -2.1769
C -1.3992 0.8767 0.1899
H 2.7046 1.5846 0.2255
C -0.5497 -0.2848 0.6551
H -1.9064 -1.2387 1.5156
H 2.2240 0.1369 -1.8596
C -2.8460 0.5089 0.0298
H -0.9848 1.2339 -0.7543
H 3.5811 1.0622 1.6793
H -4.2356 -0.5967 -1.1817
H -3.4994 1.5193 1.7614
C 3.5324 0.9805 0.5939

Structure: C=C(C)CC(=N)OCP(C)C